Bond strengths of O=CC(CC(F)(F)F)=NO, calculated (isolated molecules, 298.15 K, ±0.5 kcal/mol)

{"bond": "C-F", "radicals_formed": "O=CC(C[C](F)F)=NO + fluorine atom ([F])", "bond_dissociation_enthalpy_kcal_per_mol": 127.1}
{"bond": "C-C", "radicals_formed": "O=C[C]=NO + [CH2]C(F)(F)F", "bond_dissociation_enthalpy_kcal_per_mol": 100.5}
{"bond": "C-H", "radicals_formed": "O=CC([CH]C(F)(F)F)=NO + hydrogen atom ([H])", "bond_dissociation_enthalpy_kcal_per_mol": 95.2}
{"bond": "C-H", "radicals_formed": "O=[C]C(CC(F)(F)F)=NO + hydrogen atom ([H])", "bond_dissociation_enthalpy_kcal_per_mol": 93.5}
{"bond": "C-C", "radicals_formed": "formyl radical ([CH]=O) + ON=[C]CC(F)(F)F", "bond_dissociation_enthalpy_kcal_per_mol": 91.0}
{"bond": "C-C", "radicals_formed": "[CH2]C(C=O)=NO + F[C](F)F", "bond_dissociation_enthalpy_kcal_per_mol": 85.8}
{"bond": "O-H", "radicals_formed": "[O]N=C(C=O)CC(F)(F)F + hydrogen atom ([H])", "bond_dissociation_enthalpy_kcal_per_mol": 83.5}
{"bond": "N-O", "radicals_formed": "[N]=C(C=O)CC(F)(F)F + hydroxyl radical ([OH])", "bond_dissociation_enthalpy_kcal_per_mol": 65.7}